Calculated bond dissociation enthalpies (gas phase, 298.15 K, some bonds left out, ±2 kJ/mol):

O=C(O)C(C(=O)O)C1CCC1:

| bond | radicals formed | bond dissociation enthalpy (kJ/mol) |
| --- | --- | --- |
| C-O | O=[C]C(C(=O)O)C1CCC1 + [OH] | 458.3 |
| C-C | O=[C]O + O=C(O)[CH]C1CCC1 | 344.9 |
| C-C | O=C(O)[CH]C(=O)O + [CH]1CCC1 | 349.7 |
| O-H | [O]C(=O)C(C(=O)O)C1CCC1 + [H] | 462.3 |
| C-H | O=C(O)[C](C(=O)O)C1CCC1 + [H] | 374.5 |
| C-H | O=C(O)C([C]1CCC1)C(=O)O + [H] | 412.6 |
| C-H | O=C(O)C(C(=O)O)C1[CH]CC1 + [H] | 421.2 |
| C-H | O=C(O)C(C(=O)O)C1C[CH]C1 + [H] | 420.6 |

C#CCOC(=O)C(O)S(C)(=O)=O:

| bond | radicals formed | bond dissociation enthalpy (kJ/mol) |
| --- | --- | --- |
| C-C | [C]#C + [CH2]OC(=O)C(O)S(C)(=O)=O | 509.9 |
| C-O | C#C[CH2] + CS(=O)(=O)C(O)C([O])=O | 330.9 |
| C-O | C#CC[O] + CS(=O)(=O)C(O)[C]=O | 428.5 |
| C-C | C#CCO[C]=O + CS(=O)(=O)[CH]O | 352.8 |
| C-O | C#CCOC(=O)[CH]S(C)(=O)=O + [OH] | 391.3 |
| C-S | C#CCOC(=O)[CH]O + C[S](=O)=O | 221.0 |
| C-S | C#CCOC(=O)C(O)[S](=O)=O + [CH3] | 298.8 |
| C-H | [C]#CCOC(=O)C(O)S(C)(=O)=O + [H] | 560.4 |
| C-H | C#C[CH]OC(=O)C(O)S(C)(=O)=O + [H] | 372.4 |
| C-H | C#CCOC(=O)[C](O)S(C)(=O)=O + [H] | 379.2 |
| C-H | C#CCOC(=O)C(O)S([CH2])(=O)=O + [H] | 439.9 |

NNc1ccnc(C(=O)O)c1:

| bond | radicals formed | bond dissociation enthalpy (kJ/mol) |
| --- | --- | --- |
| N-N | [NH2] + [NH]c1ccnc(C(=O)O)c1 | 256.3 |
| C-N | [NH]N + O=C(O)c1c[c]ccn1 | 368.2 |
| C-C | NNc1c[c]ncc1 + O=[C]O | 434.6 |
| C-O | NNc1ccnc([C]=O)c1 + [OH] | 476.0 |
| N-H | [NH]Nc1ccnc(C(=O)O)c1 + [H] | 341.1 |
| N-H | N[N]c1ccnc(C(=O)O)c1 + [H] | 332.0 |
| C-H | NNc1[c]cnc(C(=O)O)c1 + [H] | 479.7 |
| C-H | NNc1c[c]nc(C(=O)O)c1 + [H] | 457.1 |
| O-H | NNc1ccnc(C([O])=O)c1 + [H] | 474.7 |
| C-H | NNc1[c]c(C(=O)O)ncc1 + [H] | 484.9 |

CN(C)c1coc(CN)n1:

| bond | radicals formed | bond dissociation enthalpy (kJ/mol) |
| --- | --- | --- |
| C-N | [CH3] + C[N]c1coc(CN)n1 | 286.9 |
| C-N | C[N]C + NCc1n[c]co1 | 432.5 |
| C-C | CN(C)c1co[c]n1 + [CH2]N | 438.0 |
| C-N | [CH2]c1nc(N(C)C)co1 + [NH2] | 300.7 |
| C-H | [CH2]N(C)c1coc(CN)n1 + [H] | 386.0 |
| C-H | CN(C)c1[c]oc(CN)n1 + [H] | 472.7 |
| C-H | CN(C)c1coc([CH]N)n1 + [H] | 329.7 |
| N-H | CN(C)c1coc(C[NH])n1 + [H] | 421.5 |

CC(C)CN=CCC(N)=O:

| bond | radicals formed | bond dissociation enthalpy (kJ/mol) |
| --- | --- | --- |
| C-C | [CH3] + C[CH]CN=CCC(N)=O | 374.7 |
| C-C | C[CH]C + [CH2]N=CCC(N)=O | 323.5 |
| C-N | [CH2]C(C)C + [N]=CCC(N)=O | 327.3 |
| C-C | [CH]=NCC(C)C + [CH2]C(N)=O | 368.3 |
| C-C | [CH2]C=NCC(C)C + N[C]=O | 323.5 |
| C-N | CC(C)CN=CC[C]=O + [NH2] | 422.3 |
| C-H | [CH2]C(C)CN=CCC(N)=O + [H] | 426.9 |
| C-H | C[C](C)CN=CCC(N)=O + [H] | 409.0 |
| C-H | CC(C)[CH]N=CCC(N)=O + [H] | 363.1 |
| C-H | CC(C)CN=[C]CC(N)=O + [H] | 404.3 |
| C-H | CC(C)CN=C[CH]C(N)=O + [H] | 359.0 |
| N-H | CC(C)CN=CCC([NH])=O + [H] | 478.4 |

C#CC(C)CCc1ccccc1:

| bond | radicals formed | bond dissociation enthalpy (kJ/mol) |
| --- | --- | --- |
| C-C | [C]#C + C[CH]CCc1ccccc1 | 522.0 |
| C-C | C#C[CH]CCc1ccccc1 + [CH3] | 331.6 |
| C-C | C#C[CH]C + [CH2]Cc1ccccc1 | 331.0 |
| C-C | C#CC([CH2])C + [CH2]c1ccccc1 | 333.3 |
| C-C | C#CC(C)C[CH2] + [c]1ccccc1 | 433.7 |
| C-H | [C]#CC(C)CCc1ccccc1 + [H] | 556.4 |
| C-H | C#C[C](C)CCc1ccccc1 + [H] | 364.0 |
| C-H | C#CC([CH2])CCc1ccccc1 + [H] | 429.4 |
| C-H | C#CC(C)[CH]Cc1ccccc1 + [H] | 421.3 |
| C-H | C#CC(C)C[CH]c1ccccc1 + [H] | 373.3 |
| C-H | C#CC(C)CCc1[c]cccc1 + [H] | 470.0 |
| C-H | C#CC(C)CCc1c[c]ccc1 + [H] | 470.3 |
| C-H | C#CC(C)CCc1cc[c]cc1 + [H] | 472.1 |

CC(=O)NN1CCC(C(C)C)C1:

| bond | radicals formed | bond dissociation enthalpy (kJ/mol) |
| --- | --- | --- |
| C-C | [CH3] + CC(C)C1CCN(N[C]=O)C1 | 365.2 |
| C-N | C[C]=O + CC(C)C1CCN([NH])C1 | 313.2 |
| N-N | CC([NH])=O + CC(C)C1CC[N]C1 | 288.4 |
| C-C | CC(=O)NN1C[CH]CC1 + C[CH]C | 357.9 |
| C-C | C[CH]C1CCN(NC(C)=O)C1 + [CH3] | 371.0 |
| C-H | [CH2]C(=O)NN1CCC(C(C)C)C1 + [H] | 410.5 |
| N-H | CC(=O)[N]N1CCC(C(C)C)C1 + [H] | 334.0 |
| C-H | CC(=O)NN1[CH]CC(C(C)C)C1 + [H] | 384.6 |
| C-H | CC(=O)NN1C[CH]C(C(C)C)C1 + [H] | 408.7 |
| C-H | CC(=O)NN1CC[C](C(C)C)C1 + [H] | 403.4 |
| C-H | C[C](C)C1CCN(NC(C)=O)C1 + [H] | 409.4 |
| C-H | [CH2]C(C)C1CCN(NC(C)=O)C1 + [H] | 426.4 |
| C-H | CC(=O)NN1[CH]C(C(C)C)CC1 + [H] | 385.3 |

CC(C)(C)c1coc(S(C)(=O)=O)n1:

| bond | radicals formed | bond dissociation enthalpy (kJ/mol) |
| --- | --- | --- |
| C-C | [CH3] + C[C](C)c1coc(S(C)(=O)=O)n1 | 324.2 |
| C-C | C[C](C)C + CS(=O)(=O)c1n[c]co1 | 460.8 |
| C-S | CC(C)(C)c1co[c]n1 + C[S](=O)=O | 337.8 |
| C-S | CC(C)(C)c1coc([S](=O)=O)n1 + [CH3] | 317.9 |
| C-H | [CH2]C(C)(C)c1coc(S(C)(=O)=O)n1 + [H] | 430.7 |
| C-H | CC(C)(C)c1[c]oc(S(C)(=O)=O)n1 + [H] | 509.7 |
| C-H | [CH2]S(=O)(=O)c1nc(C(C)(C)C)co1 + [H] | 439.7 |